Tautomers, calculated (isolated molecules, 298.15 K, ±0.3 to 0.9 kcal/mol)

tautomer A: tautomer B | ΔH (A to B) (kcal/mol) | ΔG (A to B) (kcal/mol) | B at equilibrium (%)
- CSc1cccc(NC(=O)CF)c1: CSc1cccc(NC(O)=CF)c1 | 28.3 | 28.2 | <1
- CSc1cccc(NC(=O)CF)c1: CSc1cccc(N=C(O)CF)c1 | 15.3 | 15.1 | <1
- COC(=O)CC(=C=O)C(C)(C)C: COC(O)=CC(=C=O)C(C)(C)C | 22.3 | 21.9 | <1
- c1cc(Cc2ccc3ncnnc3n2)c2nnccc2c1: C1=Cc2ncnnc2NC1=Cc1cccc2ccnnc12 | 1.8 | 2.0 | 4
- c1cc(Cc2ccc3ncnnc3n2)c2nnccc2c1: C1=Cc2cccc(=Cc3ccc4ncnnc4n3)c2=NN1 | 20.2 | 19.6 | <1
- c1cc(Cc2ccc3ncnnc3n2)c2nnccc2c1: C1=NNc2nc(=Cc3cccc4ccnnc34)ccc2=N1 | 6.5 | 6.2 | <1
- NC(=O)CCBr: N=C(O)CCBr | 11.9 | 12.2 | <1
- NC(=O)CCBr: NC(O)=CCBr | 19.8 | 20.0 | <1